# Geometry of O=S(=O)(c1ccccn1)[C@@H]1CSc2ccccc21, C13H11NO2S2, calculated (gas phase, Å, at the energy minimum)

Rotational constants (GHz): 0.489, 0.371, 0.329

29
O=S(=O)(c1ccccn1)[C@@H]1CSc2ccccc21 C13H11NO2S2
O -2.83 -1.13 -1.72
S -1.65 -1.26 -0.92
O -1.19 -2.55 -0.50
C -0.29 -0.44 -1.71
C 1.00 -0.89 -1.46
C 2.04 -0.20 -2.07
C 1.74 0.88 -2.89
C 0.41 1.24 -3.07
N -0.61 0.59 -2.49
C -1.91 -0.29 0.58
C -2.32 1.16 0.28
S -0.86 2.22 0.53
C -0.05 0.98 1.47
C 1.14 1.16 2.17
C 1.68 0.07 2.85
C 1.05 -1.17 2.84
C -0.14 -1.34 2.13
C -0.68 -0.26 1.44
H 1.17 -1.74 -0.82
H 3.07 -0.50 -1.91
H 2.52 1.45 -3.38
H 0.14 2.07 -3.70
H -2.74 -0.84 1.04
H -2.67 1.27 -0.75
H -3.10 1.47 0.96
H 1.63 2.12 2.19
H 2.60 0.20 3.41
H 1.48 -2.00 3.38
H -0.63 -2.30 2.10